## Computed conformers (isolated molecules, atoms numbered as in the SMILES, hydrogens last, from a machine-learned potential, ±0.1 kcal/mol)

### CC(=O)O[C@H]1CCC[C@@H](C(C)=O)C1

{"conformer": "1", "shape": "C1-C2-O4-C5 180°; C2-O4-C5-C6 158°; C8-C9-C10-C11 -155°; O4 on C5 equatorial; C10 on C9 equatorial", "delta_e_kcal_per_mol": 0.00}
{"conformer": "2", "shape": "C1-C2-O4-C5 179°; C2-O4-C5-C6 157°; C8-C9-C10-C11 -85°; O4 on C5 equatorial; C10 on C9 equatorial", "delta_e_kcal_per_mol": 0.22}
{"conformer": "3", "shape": "C1-C2-O4-C5 -180°; C2-O4-C5-C6 82°; C8-C9-C10-C11 -74°; O4 on C5 equatorial; C10 on C9 equatorial", "delta_e_kcal_per_mol": 0.41}
{"conformer": "4", "shape": "C1-C2-O4-C5 -179°; C2-O4-C5-C6 83°; C8-C9-C10-C11 -155°; O4 on C5 equatorial; C10 on C9 equatorial", "delta_e_kcal_per_mol": 0.43}
{"conformer": "5", "shape": "C1-C2-O4-C5 -179°; C2-O4-C5-C6 82°; C8-C9-C10-C11 43°; O4 on C5 equatorial; C10 on C9 equatorial", "delta_e_kcal_per_mol": 1.26}

### CCOCc1cc(B(O)O)ccc1S(=O)(=O)c1ncnnc1CC

{"conformer": "1", "shape": "C1-C2-O3-C4 -178°; C2-O3-C4-C5 78°; O3-C4-C5-C6 24°; C6-C7-B8-O9 7°; C7-B8-O9-H33 2°", "delta_e_kcal_per_mol": 0.00}
{"conformer": "2", "shape": "C1-C2-O3-C4 173°; C2-O3-C4-C5 169°; O3-C4-C5-C6 121°; C6-C7-B8-O9 -179°; C7-B8-O9-H33 -180°", "delta_e_kcal_per_mol": 0.10}
{"conformer": "3", "shape": "C1-C2-O3-C4 73°; C2-O3-C4-C5 73°; O3-C4-C5-C6 40°; C6-C7-B8-O9 -5°; C7-B8-O9-H33 -1°", "delta_e_kcal_per_mol": 0.78}
{"conformer": "4", "shape": "C1-C2-O3-C4 81°; C2-O3-C4-C5 77°; O3-C4-C5-C6 26°; C6-C7-B8-O9 180°; C7-B8-O9-H33 180°", "delta_e_kcal_per_mol": 2.62}
{"conformer": "5", "shape": "C1-C2-O3-C4 179°; C2-O3-C4-C5 -166°; O3-C4-C5-C6 -86°; C6-C7-B8-O9 179°; C7-B8-O9-H33 -180°", "delta_e_kcal_per_mol": 3.26}